# Electron affinities of radicals (computed, gas phase, 298.15 K, ±0.5 kcal/mol)

radical: anion | electron affinity (kcal/mol)
- CN=C[CH]C(C)=O: CN=C[CH-]C(C)=O | 55.9
- [CH2]C(=O)CC=NC: [CH2-]C(=O)CC=NC | 47.7
- [CH2]S(=O)(=O)c1cccc(C=O)c1: [CH2-]S(=O)(=O)c1cccc(C=O)c1 | 61.6
- C=C[CH]C(=O)Cl: C=C[CH-]C(=O)Cl | 57.0
- C[N]C1CCOCC1: C[N-]C1CCOCC1 | 21.5
- [CH2]C(=O)NC1CCCC1F: [CH2-]C(=O)NC1CCCC1F | 41.0
- CC(=O)[N]C1CCCC1F: CC(=O)[N-]C1CCCC1F | 68.1
- COCCC(=N[O])C(C)C: COCCC(=N[O-])C(C)C | 36.7